Bonds broken and formed, calculated (gas phase, 298.15 K, bond dissociation enthalpies in kJ/mol, ±2 kJ/mol)

CC(=O)C1CCCCC1C + Cl → CC1CCCCC1Cl + CC=O; broken C-C in CC(=O)C1CCCCC1C 345, Cl-H in Cl 431; formed C-Cl in CC1CCCCC1Cl 361, C-H in CC=O 373; ΔH 776 - 734 = 42 kJ/mol

O=CCC=Cc1ccco1 + OO → O=CCO + OC=Cc1ccco1; broken C-C in O=CCC=Cc1ccco1 398, O-O in OO 210; formed C-O in O=CCO 369, C-O in OC=Cc1ccco1 476; ΔH 608 - 845 = -237 kJ/mol